Vibrations, computed (gas phase, harmonic):

CS(=O)(=O)c1ccccn1, C6H7NO2S:

Vibrational wavenumbers, cm⁻¹: 43, 114, 175, 199, 271, 294, 321, 379, 406, 484, 533, 544, 624, 728, 752, 776, 803, 924, 975, 980, 990, 1010, 1022, 1062, 1108, 1151, 1165, 1203, 1280, 1317, 1348, 1376, 1454, 1464, 1466, 1492, 1616, 1628, 3066, 3171, 3186, 3189, 3200, 3215, 3225
Zero-point energy: 79.7 kcal/mol
Entropy at 298.15 K (vibrations below 60 cm^-1 counted as 60): 391.1 J/(mol K)
Rotational constants (GHz): 2.604, 0.862, 0.751

CS(=O)(=O)c1cccnc1-c1ccc(Cl)cc1, C12H10ClNO2S:

Vibrational wavenumbers, cm⁻¹: 39, 48, 72, 76, 124, 152, 192, 213, 219, 237, 298, 314, 318, 340, 377, 417, 435, 464, 502, 533, 540, 560, 568, 639, 647, 724, 733, 775, 791, 807, 827, 844, 855, 970, 976, 978, 988, 990, 1014, 1032, 1050, 1060, 1110, 1122, 1125, 1153, 1188, 1202, 1240, 1254, 1300, 1324, 1335, 1353, 1371, 1426, 1454, 1458, 1463, 1472, 1534, 1598, 1615, 1621, 1645, 3062, 3166, 3179, 3183, 3196, 3209, 3211, 3215, 3221, 3232
Zero-point energy: 124.3 kcal/mol
Entropy at 298.15 K (vibrations below 60 cm^-1 counted as 60): 512.4 J/(mol K)
Rotational constants (GHz): 0.710, 0.245, 0.199

CS(=O)(=O)c1cccnc1-c1ccccc1, C12H11NO2S:

Vibrational wavenumbers, cm⁻¹: 50, 55, 80, 87, 136, 196, 201, 240, 244, 281, 327, 338, 375, 407, 413, 468, 533, 538, 558, 571, 623, 628, 685, 712, 763, 775, 798, 808, 826, 863, 943, 977, 978, 988, 993, 1010, 1013, 1017, 1038, 1058, 1063, 1102, 1114, 1152, 1174, 1187, 1204, 1240, 1254, 1311, 1331, 1353, 1360, 1370, 1453, 1456, 1463, 1469, 1484, 1536, 1599, 1621, 1628, 1653, 3061, 3165, 3178, 3183, 3183, 3192, 3201, 3209, 3209, 3221, 3227
Zero-point energy: 130.4 kcal/mol
Entropy at 298.15 K (vibrations below 60 cm^-1 counted as 60): 485.6 J/(mol K)
Rotational constants (GHz): 0.718, 0.448, 0.316